Geometry, computed (isolated molecules, Å, at the energy minimum)

CNc1cccc(N(C)C/C=C/[C@@H]2CO[C@@H]3CO[C@H]23)c1, C16H22N2O2:

42
CNc1cccc(N(C)C/C=C/[C@@H]2CO[C@@H]3CO[C@H]23)c1 C16H22N2O2
C 1.9561 -2.5523 -0.5549
N 1.4935 -3.1901 0.6619
C 0.6507 -2.4932 1.5210
C -0.1192 -3.2002 2.4559
C -0.9499 -2.5045 3.3138
C -1.0385 -1.1146 3.2819
C -0.2697 -0.3996 2.3567
N -0.3456 0.9871 2.2567
C -1.2350 1.6965 3.1477
C 0.8366 1.7167 1.8401
C 0.8903 2.0616 0.3773
C 0.0485 1.5953 -0.5438
C 0.1605 1.8935 -2.0011
C -1.1272 2.4048 -2.6502
O -0.9662 2.1657 -4.0466
C -0.2925 0.9345 -4.1799
C -1.1045 -0.3147 -3.8214
O -0.4080 -0.4555 -2.5599
C 0.4517 0.6669 -2.8589
C 0.5732 -1.1041 1.4809
H 2.6844 -1.7757 -0.3201
H 1.1454 -2.1013 -1.1368
H 2.4591 -3.2994 -1.1641
H 1.2059 -4.1446 0.5324
H -0.0593 -4.2798 2.4981
H -1.5426 -3.0503 4.0353
H -1.6862 -0.6082 3.9795
H -1.2928 2.7340 2.8273
H -0.9057 1.6693 4.1944
H -2.2371 1.2759 3.0919
H 0.8948 2.6393 2.4227
H 1.7346 1.1430 2.0971
H 1.7096 2.7108 0.0808
H -0.7524 0.9308 -0.2383
H 0.9601 2.6163 -2.1826
H -1.2941 3.4692 -2.5122
H -1.9884 1.8524 -2.2605
H 0.2409 0.9294 -5.1244
H -0.9362 -1.1777 -4.4655
H -2.1728 -0.1449 -3.6866
H 1.5017 0.3777 -2.8769
H 1.1263 -0.5603 0.7313

Rotational constants (GHz): 0.495, 0.219, 0.174

CNc1cccc(N(C)C/C=C/[C@@H]2CO[C@H]3CO[C@@H]23)c1, C16H22N2O2:

42
CNc1cccc(N(C)C/C=C/[C@@H]2CO[C@H]3CO[C@@H]23)c1 C16H22N2O2
C -2.2523 4.0297 0.5004
N -1.5042 2.7997 0.3707
C -1.3428 2.2124 -0.8776
C -2.1857 2.5185 -1.9494
C -2.0152 1.8379 -3.1490
C -1.0371 0.8698 -3.3153
C -0.1799 0.5586 -2.2437
N 0.7884 -0.4291 -2.3640
C 0.9848 -1.0638 -3.6473
C 1.9060 -0.4318 -1.4462
C 1.6484 -1.1447 -0.1452
C 0.4962 -1.7356 0.1650
C 0.1387 -2.2994 1.5062
C -0.6093 -1.2415 2.3384
O 0.4188 -0.4288 2.9057
C 1.4818 -1.2876 3.2504
C 1.2268 -2.2145 4.4437
O 0.9897 -3.3411 3.5682
C 1.3347 -2.5648 2.3997
C -0.3420 1.2496 -1.0381
H -3.3115 3.8516 0.3184
H -1.9140 4.8109 -0.1881
H -2.1492 4.3917 1.5198
H -0.6821 2.7482 0.9472
H -2.9611 3.2626 -1.8531
H -2.6616 2.0737 -3.9835
H -0.9351 0.3785 -4.2694
H 0.0543 -1.5054 -4.0013
H 1.3504 -0.3714 -4.4149
H 1.7062 -1.8680 -3.5303
H 2.7594 -0.8914 -1.9476
H 2.2075 0.5989 -1.2194
H 2.4626 -1.0989 0.5716
H -0.2959 -1.7204 -0.5764
H -0.4601 -3.2048 1.4048
H -1.1935 -1.7226 3.1269
H -1.2526 -0.5933 1.7480
H 2.4068 -0.7195 3.2432
H 2.0923 -2.3864 5.0841
H 0.3531 -1.9661 5.0459
H 2.2040 -2.9699 1.8848
H 0.2743 1.0083 -0.1831

Rotational constants (GHz): 0.513, 0.206, 0.159